Computed positions (Å) and forces (eV/Å, ±0.009), distorted molecules. Atoms in the order of the SMILES, hydrogens last

C/C=N\OC(=O)CO

Energy above the relaxed shape: 0.838 eV

Positions:
C1 -0.873 -1.897 -1.751
C2 0.347 -1.570 -0.980
N3 0.569 -0.600 -0.185
O4 -0.615 0.215 -0.087
C5 -0.391 1.288 0.744
O6 -1.292 2.025 0.794
C7 0.891 1.442 1.450
O8 0.784 2.610 2.298
H9 -1.630 -1.236 -1.624
H10 -1.233 -2.922 -1.513
H11 -0.640 -1.983 -2.891
H12 1.325 -2.322 -1.097
H13 1.086 0.564 2.038
H14 1.693 1.448 0.705
H15 0.003 2.985 2.045

Forces:
C1 1.938 -2.921 -2.408
C2 2.876 -2.145 -0.399
N3 -0.467 -0.140 -0.126
O4 1.248 -0.331 0.246
C5 0.433 -2.354 -1.486
O6 -2.219 2.637 0.768
C7 0.426 0.886 0.827
O8 3.700 -2.758 -0.017
H9 -2.126 1.985 0.439
H10 0.292 0.628 0.119
H11 -0.165 0.360 1.955
H12 -2.687 2.153 0.357
H13 0.018 -0.351 0.442
H14 0.029 0.553 0.180
H15 -3.296 1.799 -0.897

[N-]=[N+]=NC(=O)CCCCC(N)=O

Energy above the relaxed shape: 10.417 eV

Positions:
N1 4.469 -0.697 -1.985
N2 3.627 -1.276 -1.676
N3 2.587 -2.099 -1.261
C4 1.865 -0.926 -0.642
O5 1.895 0.115 -0.552
C6 0.454 -1.741 -0.218
C7 -0.721 -1.007 0.260
C8 -1.269 -0.098 -0.553
C9 -2.069 1.060 0.236
C10 -1.340 2.070 1.175
N11 -0.112 2.252 0.958
O12 -1.770 2.805 1.832
H13 0.737 -2.628 0.286
H14 -0.156 -2.286 -1.317
H15 -1.357 -1.608 0.860
H16 -0.043 -0.331 1.194
H17 -0.322 0.519 -1.058
H18 -1.932 -0.464 -1.363
H19 -2.773 0.477 0.985
H20 -2.660 1.778 -0.214
H21 0.598 2.959 1.837
H22 0.726 1.517 0.345

Forces:
N1 5.441 4.078 -2.124
N2 -5.732 -6.732 1.994
N3 2.767 5.222 -0.238
C4 -7.569 -24.044 -0.989
O5 3.289 20.758 1.299
C6 -0.752 -1.953 -5.252
C7 5.981 -1.171 8.213
C8 -1.389 8.685 -5.008
C9 0.060 -3.328 3.357
C10 3.629 -10.780 -9.493
N11 15.296 -0.662 -1.594
O12 -10.804 11.120 11.788
H13 0.112 -0.676 0.914
H14 2.572 1.309 2.363
H15 -0.781 -0.696 0.328
H16 -2.321 -1.400 -1.886
H17 -2.650 -1.560 0.554
H18 0.503 0.004 0.330
H19 1.059 1.179 -1.393
H20 -1.450 0.693 -2.079
H21 -3.408 -2.830 -3.650
H22 -3.851 2.784 2.568